## Geometry and vibrations of CC[C@@H]1CCN(C(C)=O)C(=O)C1, C9H15NO2, computed (gas phase, Å, at the energy minimum)

Harmonic vibrations (cm^-1): 38, 68, 82, 108, 153, 192, 235, 238, 267, 276, 310, 380, 399, 429, 472, 509, 576, 610, 635, 667, 695, 774, 832, 909, 933, 945, 980, 1017, 1027, 1040, 1067, 1086, 1117, 1149, 1175, 1186, 1194, 1260, 1275, 1297, 1307, 1320, 1332, 1357, 1365, 1400, 1412, 1417, 1421, 1432, 1463, 1466, 1484, 1493, 1495, 1509, 1516, 1527, 1755, 1756, 2999, 3019, 3022, 3029, 3040, 3044, 3061, 3072, 3096, 3113, 3114, 3122, 3136, 3156, 3170
Zero-point energy: 147.3 kcal/mol
Entropy at 298.15 K (vibrations below 60 cm^-1 counted as 60): 456.9 J/(mol K)
Rotational constants (GHz): 2.049, 0.530, 0.436

27
CC[C@@H]1CCN(C(C)=O)C(=O)C1
H 3.7967 1.8760 -2.5858
C -0.8221 -0.6810 0.7346
H 0.1635 2.4609 -0.2769
H -3.3596 0.0889 1.8036
H -1.8755 -2.5039 1.1175
O 2.3001 -1.2404 -1.0839
C 0.0782 -1.3715 -0.2776
H -3.9007 -1.5479 2.1378
H -2.4880 -0.9041 2.9691
C -3.0176 -0.9230 2.0160
C 0.2879 1.4811 0.1729
H 2.8400 0.3827 -2.8433
H -1.6823 1.3022 0.9250
H -1.5112 0.7243 -0.7288
H 0.6914 1.6437 1.1747
H 0.4050 -2.3528 0.0607
C -2.1211 -1.4598 0.9090
C 1.3315 -0.6280 -0.6868
H -2.6608 -1.4548 -0.0427
H -0.4875 -1.5273 -1.2028
N 1.2930 0.7650 -0.6317
H -0.3075 -0.6464 1.7023
O 2.3668 2.7456 -0.7835
C -1.0302 0.7436 0.2539
C 3.3185 1.0250 -2.1104
H 4.0594 0.4186 -1.5963
C 2.3320 1.5833 -1.1265